Conformers of FC(F)(F)[C@H]1CC[C@H](Cl)C1 (computed, isolated molecules, atoms numbered as in the SMILES, hydrogens last, from a machine-learned potential, ±0.4 kJ/mol)

conformer: shape; relative energy (kJ/mol)
1: F1-C2-C5-C6 64°; 0.0
2: F1-C2-C5-C6 178°; 4.8
3: F1-C2-C5-C6 -56°; 10.8